# Electron affinities of radicals, computed (isolated molecules, 298.15 K, machine-learned potential, ±0.03 eV)

radical,anion,electron affinity (eV)
C[Si](C)(C)CNC(=O)[CH]F,C[Si](C)(C)CNC(=O)[CH-]F,1.482
C[Si](C)(C)CNC(=O)[CH]Oc1ccccc1,C[Si](C)(C)CNC(=O)[CH-]Oc1ccccc1,1.565
C[Si](C)(C)CNC(=O)[CH]Cc1ccccc1,C[Si](C)(C)CNC(=O)[CH-]Cc1ccccc1,1.656
Cc1ccc([CH]C(=O)NCC2CO2)cc1,Cc1ccc([CH-]C(=O)NCC2CO2)cc1,1.789
Cc1ccc(CNC(=O)[CH]OC(F)(F)F)cc1,Cc1ccc(CNC(=O)[CH-]OC(F)(F)F)cc1,2.000
Cc1ccc([CH]C(=O)NCCO)cc1,Cc1ccc([CH-]C(=O)NCCO)cc1,2.093
Cc1ccc(CC(=O)NCC[O])cc1,Cc1ccc(CC(=O)NCC[O-])cc1,2.566
C[Si](C)(C)C[N]C(=O)CCc1ccccc1,C[Si](C)(C)C[N-]C(=O)CCc1ccccc1,2.614
N#C[CH]C(=O)NCC1CC1,N#C[CH-]C(=O)NCC1CC1,2.646
N#C[CH]C(=O)NCC1CCC1,N#C[CH-]C(=O)NCC1CCC1,2.664
N#C[CH]C(=O)NCCN,N#C[CH-]C(=O)NCCN,2.668
C[Si](C)(C)C[N]C(=O)CF,C[Si](C)(C)C[N-]C(=O)CF,2.763
N#C[CH]C(=O)NCCc1ccccc1,N#C[CH-]C(=O)NCCc1ccccc1,2.777
C[Si](C)(C)C[N]C(=O)COc1ccccc1,C[Si](C)(C)C[N-]C(=O)COc1ccccc1,2.840
N#C[CH]C(=O)NCC(F)(F)F,N#C[CH-]C(=O)NCC(F)(F)F,2.967
N#C[CH]C(=O)NCF,N#C[CH-]C(=O)NCF,2.983
Cc1ccc(CC(=O)[N]CC2CO2)cc1,Cc1ccc(CC(=O)[N-]CC2CO2)cc1,3.048
Cc1ccc(CC(=O)[N]CCO)cc1,Cc1ccc(CC(=O)[N-]CCO)cc1,3.175
N#CCC(=O)[N]CC1CCC1,N#CCC(=O)[N-]CC1CCC1,3.266
Cc1ccc(C[N]C(=O)COC(F)(F)F)cc1,Cc1ccc(C[N-]C(=O)COC(F)(F)F)cc1,3.295
N#CCC(=O)[N]CC1CC1,N#CCC(=O)[N-]CC1CC1,3.302
N#CCC(=O)[N]CCN,N#CCC(=O)[N-]CCN,3.413
N#CCC(=O)[N]CCc1ccccc1,N#CCC(=O)[N-]CCc1ccccc1,3.439
N#CCC(=O)[N]CF,N#CCC(=O)[N-]CF,3.724
N#CCC(=O)[N]CC(F)(F)F,N#CCC(=O)[N-]CC(F)(F)F,3.871